## Isomers of C16H19N2OP (computed, isolated molecules, 298.15 K, machine-learned potential, ±4 kJ/mol)

isomer: relative enthalpy (kJ/mol)
C#C[C@@](CO)(C(C)C)[P@](C)c1ccc2cnncc2c1: 251
CP(C)c1cccc([C@@H](O)[C@@H]2CNc3cnccc32)c1: 0